**Conformers of COC(=O)[C@@H]1C[C@H](C(C)C)C(=O)O1, calculated (gas phase, atoms numbered as in the SMILES, hydrogens last, from a machine-learned potential, ±0.4 kJ/mol)**

conformer  shape                                               energy above the lowest (kJ/mol)
1          C1-O2-C3-O4 -1°; O2-C3-C5-C6 86°; C6-C7-C8-C9 66°   0.0
2          C1-O2-C3-O4 1°; O2-C3-C5-C6 154°; C6-C7-C8-C9 -59°  3.0
3          C1-O2-C3-O4 1°; O2-C3-C5-C6 131°; C6-C7-C8-C9 -61°  3.9
4          C1-O2-C3-O4 1°; O2-C3-C5-C6 153°; C6-C7-C8-C9 172°  5.0